Enthalpies of isomers (computed, isolated molecules, 298.15 K)

C12H17NO3Si (±0.7 kcal/mol):

| isomer | relative enthalpy (kcal/mol) |
| --- | --- |
| CC(=O)NC[Si](C)(C)c1ccccc1C(=O)O | 0.0 |
| C[Si](C)(C)CC(=O)O/N=C\Oc1ccccc1 | 62.0 |
| C[Si](C)(C)CC(=O)Cc1ccc([N+](=O)[O-])cc1 | 80.2 |
| C[Si](C)(C)[C@@H](C=O)Cc1ccc([N+](=O)[O-])cc1 | 86.7 |
| CCc1cc(C=O)c([N+](=O)[O-])cc1[Si](C)(C)C | 90.4 |
| C[Si](C)(C)/C=C/OCc1ccc([N+](=O)[O-])cc1 | 104.1 |

C6H12OS (±0.18 kcal/mol):

| isomer | relative enthalpy (kcal/mol) |
| --- | --- |
| COC/C=C/CSC | 0.0 |
| COC/C=C\CSC | 1.7 |

C8H7F3O2 (±0.6 kcal/mol):

| isomer | relative enthalpy (kcal/mol) |
| --- | --- |
| COc1cccc(OC(F)(F)F)c1 | 0.0 |
| C=CCc1ccc(OC(F)(F)F)o1 | 21.8 |
| C=C/C=C(\C(=O)[C@@H]1CO1)C(F)(F)F | 48.1 |
| C#CC[C@@H](O)/C=C/C(=O)C(F)(F)F | 50.0 |

C6H7NO2 (±0.19 kcal/mol):

| isomer | relative enthalpy (kcal/mol) |
| --- | --- |
| CC(=O)O/C=C\CC#N | 0.0 |
| CC(=O)O/C=C/CC#N | 0.5 |

C14H14F3N (±0.8 kcal/mol):

| isomer | relative enthalpy (kcal/mol) |
| --- | --- |
| N#CC[C@@H]1CC[C@H](c2ccc(C(F)(F)F)cc2)C1 | 0.0 |
| NC[C@H]1C=C[C@H](c2ccc(C(F)(F)F)cc2)C=C1 | 19.7 |

C10H10N6O (±0.7 kcal/mol):

| isomer | relative enthalpy (kcal/mol) |
| --- | --- |
| O=C(N[C@@H]1Cc2cccnc2C1)c1nn[nH]n1 | 0.0 |
| CNc1cc(C(=O)Nc2cnccn2)cnn1 | 2.8 |
| C[C@@H](/N=C/c1ncc(C#N)[nH]1)Oc1cc[nH]n1 | 11.2 |
| O=C(c1cnc2ccnnc2n1)N1CCNC1 | 15.1 |
| O=C(Cc1cnccn1)[C@@H]1Cc2n[nH]nc2N1 | 23.3 |
| OCCc1cnc(/N=C/c2ncccn2)nn1 | 28.2 |
| O/N=C/c1cncnc1NCc1ccnnc1 | 40.2 |
| N#Cc1[nH]ncc1NCOCc1cccnn1 | 41.1 |

C6H5N3O3S (±0.6 kcal/mol):

| isomer | relative enthalpy (kcal/mol) |
| --- | --- |
| CS(=O)(=O)c1nc2ncncc2o1 | 0.0 |
| NS(=O)(=O)c1ccc2onnc2c1 | 11.6 |
| O=S(=O)(c1cnoc1)c1ncc[nH]1 | 27.2 |
| CS(=O)(=O)c1ccc2nonc2n1 | 45.7 |

C8H13NO (±0.5 kcal/mol):

| isomer | relative enthalpy (kcal/mol) |
| --- | --- |
| CC(C)c1ccc(CO)[nH]1 | 0.0 |
| C=C/C=C(\CC)C(=O)CN | 20.0 |
| C=C/C=C(\CN)C(=O)CC | 20.1 |
| C=C/C=C(\C(C)=O)N(C)C | 30.4 |